Bond dissociation enthalpy by substituent, calculated (gas phase, 298.15 K, from a machine-learned potential, ±1.8 kJ/mol)

substituent,molecule,product,bond dissociation enthalpy (kJ/mol)
bromo,O=[N+]([O-])[SiH2]OCBr,[O][SiH2][N+](=O)[O-] + [CH2]Br,414
phenoxy,O=[N+]([O-])[SiH2]OCOc1ccccc1,[O][SiH2][N+](=O)[O-] + [CH2]Oc1ccccc1,434
difluoromethyl,O=[N+]([O-])[SiH2]OCC(F)F,[O][SiH2][N+](=O)[O-] + [CH2]C(F)F,419
4-fluorophenyl,O=[N+]([O-])[SiH2]OCc1ccc(F)cc1,[O][SiH2][N+](=O)[O-] + [CH2]c1ccc(F)cc1,372
nitro,O=[N+]([O-])CO[SiH2][N+](=O)[O-],[CH2][N+](=O)[O-] + [O][SiH2][N+](=O)[O-],423
aminomethyl,NCCO[SiH2][N+](=O)[O-],[CH2]CN + [O][SiH2][N+](=O)[O-],443
H,CO[SiH2][N+](=O)[O-],[CH3] + [O][SiH2][N+](=O)[O-],411